Enthalpies of isomers, computed (isolated molecules, 298.15 K):

C12H17NOS (±1 kJ/mol):

isomer: enthalpy above the lowest of these (kJ/mol)
- C[S@@](=O)[C@H]1CC[C@@H](c2ccc(N)cc2)C1: 0
- C[S@@](=O)[C@@H]1CC[C@@H](c2ccc(N)cc2)C1: 3
- C[S@@](=O)[C@@H]1CC[C@H](c2ccc(N)cc2)C1: 4
- C[S@@](=O)[C@H]1CC[C@H](c2ccc(N)cc2)C1: 5

C5H8F2O2S (±0.8 kJ/mol):

- C[S@@](=O)[C@@H](C=O)CC(F)F: 0
- C[S@@](=O)[C@H](C=O)CC(F)F: 2

C10H18N3P (±3 kJ/mol):

- CP(C)[C@@H]1C[C@H]1CCCc1nc[nH]n1: 0
- CN(C)[C@@H](NN)[P@@](C)c1ccccc1: 83